Bonds broken and formed (calculated, gas phase, 298.15 K, bond dissociation enthalpies in kJ/mol, machine-learned potential, ±2 kJ/mol):

C=CC(CC(=O)OC)OC(C)=O + chloromethane, CCl -> methyl acetate, COC(C)=O + C=CC(Cl)CC(=O)OC; broken O-C in C=CC(CC(=O)OC)OC(C)=O 314, C-Cl in chloromethane, CCl 350; formed O-C in methyl acetate, COC(C)=O 365, C-Cl in C=CC(Cl)CC(=O)OC 293; ΔH 664 - 658 = 6 kJ/mol